## Tautomers (calculated, isolated molecules, 298.15 K, ±0.4 to 0.9 kcal/mol)

{"tautomer_a": "CC(O)=CC(=O)OCC(C)C", "tautomer_b": "CC(=O)CC(=O)OCC(C)C", "delta_h_a_to_b_kcal_per_mol": 3.0, "delta_g_a_to_b_kcal_per_mol": 1.7, "b_at_equilibrium": 5}
{"tautomer_a": "C=C(O)CC(=O)OCC(C)C", "tautomer_b": "CC(=O)CC(=O)OCC(C)C", "delta_h_a_to_b_kcal_per_mol": -9.2, "delta_g_a_to_b_kcal_per_mol": -10.4, "b_at_equilibrium": ">99"}
{"tautomer_a": "C=C(O)C=C(O)OCC(C)C", "tautomer_b": "CC(=O)CC(=O)OCC(C)C", "delta_h_a_to_b_kcal_per_mol": -29.6, "delta_g_a_to_b_kcal_per_mol": -30.8, "b_at_equilibrium": ">99"}
{"tautomer_a": "BrC1=CNC(=Cc2ccccc2)C=N1", "tautomer_b": "Brc1cnc(Cc2ccccc2)cn1", "delta_h_a_to_b_kcal_per_mol": -18.3, "delta_g_a_to_b_kcal_per_mol": -18.1, "b_at_equilibrium": ">99"}
{"tautomer_a": "Cc1n[nH]ncc1=NS(=O)(=O)C1COC(C#CN(C)C)C1", "tautomer_b": "Cc1nnncc1NS(=O)(=O)C1COC(C#CN(C)C)C1", "delta_h_a_to_b_kcal_per_mol": 3.1, "delta_g_a_to_b_kcal_per_mol": 3.3, "b_at_equilibrium": "<1"}
{"tautomer_a": "CSc1nc2cc(Br)ccc2[nH]1", "tautomer_b": "CSc1nc2ccc(Br)cc2[nH]1", "delta_h_a_to_b_kcal_per_mol": 0.0, "delta_g_a_to_b_kcal_per_mol": 0.1, "b_at_equilibrium": 46}
{"tautomer_a": "OC(O)=CC(Cl)C1CO1", "tautomer_b": "O=C(O)CC(Cl)C1CO1", "delta_h_a_to_b_kcal_per_mol": -21.1, "delta_g_a_to_b_kcal_per_mol": -22.1, "b_at_equilibrium": ">99"}
{"tautomer_a": "CS(=O)C=C(S)OCC(F)F", "tautomer_b": "CS(=O)CC(=S)OCC(F)F", "delta_h_a_to_b_kcal_per_mol": -12.5, "delta_g_a_to_b_kcal_per_mol": -12.3, "b_at_equilibrium": ">99"}